## Calculated reaction enthalpies from bond strengths (isolated molecules, 298.15 K, bond dissociation enthalpies in kcal/mol, machine-learned potential, ±0.4 kcal/mol)

CC(=O)CPCN + ammonia, N → CC(=O)CN + NCP
Broken: C-P in CC(=O)CPCN 68.8, N-H in ammonia, N 107.2
Formed: C-N in CC(=O)CN 80.7, P-H in NCP 81.8
ΔH = 176.0 - 162.5 = 13.5 kcal/mol

CC(=O)NCP + ammonia, N → acetamide, CC(N)=O + NCP
Broken: C-N in CC(=O)NCP 92.7, N-H in ammonia, N 107.2
Formed: C-N in acetamide, CC(N)=O 98.0, N-H in NCP 96.9
ΔH = 199.9 - 194.9 = 5.0 kcal/mol